# Calculated conformers of COC(=O)N1CC[C@](CCc2ccn[nH]2)(Oc2cn[nH]n2)C1 (isolated molecules, atoms numbered as in the SMILES, hydrogens last, ±0.1 kcal/mol)

conformer: shape | relative energy (kcal/mol)
1: C1-O2-C3-O4 -2°; O2-C3-N5-C6 -17°; C7-C8-C9-C10 -174°; C8-C9-C10-C11 -71°; C9-C10-C11-C12 -76°; hydrogen bond N15-H···N21 2.12 Å | 0.00
2: C1-O2-C3-O4 1°; O2-C3-N5-C6 -8°; C7-C8-C9-C10 -83°; C8-C9-C10-C11 57°; C9-C10-C11-C12 83° | 0.52
3: C1-O2-C3-O4 0°; O2-C3-N5-C6 178°; C7-C8-C9-C10 -73°; C8-C9-C10-C11 64°; C9-C10-C11-C12 75°; hydrogen bond N15-H···N21 2.11 Å | 1.37
4: C1-O2-C3-O4 0°; O2-C3-N5-C6 -8°; C7-C8-C9-C10 -63°; C8-C9-C10-C11 -77°; C9-C10-C11-C12 -71° | 2.02
5: C1-O2-C3-O4 0°; O2-C3-N5-C6 176°; C7-C8-C9-C10 -179°; C8-C9-C10-C11 -180°; C9-C10-C11-C12 1° | 2.57